Computed bonds broken and formed (gas phase, 298.15 K, bond dissociation enthalpies in kcal/mol, ±0.5 kcal/mol)

OCCN1CCCOC1 + [H][H] → CCO + C1CNCOC1
Broken: C-N in OCCN1CCCOC1 84.0, H-H in [H][H] 104.1
Formed: C-H in CCO 101.9, N-H in C1CNCOC1 98.7
ΔH = 188.1 - 200.6 = -12.5 kcal/mol